# Geometry and vibrations, computed (gas phase, Å, at the energy minimum)

## C#C[C@H]1NCCC[C@H]1CO, C8H13NO

23
C#C[C@H]1NCCC[C@H]1CO C8H13NO
C 0.808 -0.079 2.757
C 0.140 0.257 1.811
C -0.688 0.603 0.646
N -0.259 1.890 0.094
C 1.022 1.806 -0.603
C 1.060 0.730 -1.683
C 0.667 -0.620 -1.093
C -0.685 -0.538 -0.392
C -1.054 -1.882 0.217
O -2.274 -1.848 0.944
H 1.396 -0.349 3.599
H -1.710 0.736 1.002
H -0.973 2.204 -0.553
H 1.240 2.787 -1.022
H 1.789 1.597 0.147
H 2.057 0.679 -2.125
H 0.364 0.997 -2.484
H 1.423 -0.931 -0.367
H 0.633 -1.388 -1.869
H -1.453 -0.274 -1.126
H -0.237 -2.232 0.853
H -1.191 -2.611 -0.582
H -2.078 -1.534 1.829

Harmonic vibrations (cm^-1): 63, 115, 140, 171, 212, 255, 317, 330, 351, 390, 428, 500, 537, 600, 639, 642, 666, 771, 784, 875, 879, 912, 951, 970, 1015, 1047, 1071, 1102, 1131, 1147, 1170, 1189, 1217, 1251, 1287, 1311, 1323, 1361, 1378, 1388, 1394, 1396, 1405, 1419, 1486, 1491, 1501, 1502, 1509, 2166, 3015, 3019, 3022, 3035, 3040, 3065, 3069, 3077, 3094, 3099, 3460, 3512, 3842
Zero-point energy: 529 kJ/mol
Entropy at 298.15 K (vibrations below 60 cm^-1 counted as 60): 406.3 J/(mol K)
Rotational constants (GHz): 1.812, 1.140, 0.899

## C#C[C@H]1NCCCC[C@H]1C, C9H15N

25
C#C[C@H]1NCCCC[C@H]1C C9H15N
C -2.127 -0.626 2.883
C -1.516 -0.310 1.893
C -0.761 0.096 0.705
N 0.536 0.666 1.092
C 0.835 1.898 0.365
C 1.296 1.643 -1.061
C 0.376 0.754 -1.897
C 0.365 -0.703 -1.430
C -0.605 -1.062 -0.297
C -0.141 -2.348 0.373
H -2.669 -0.908 3.752
H -1.359 0.876 0.214
H 0.525 0.859 2.083
H 1.625 2.419 0.906
H -0.041 2.564 0.345
H 1.413 2.612 -1.553
H 2.284 1.177 -1.031
H 0.734 0.783 -2.928
H -0.638 1.164 -1.920
H 1.377 -0.962 -1.109
H 0.134 -1.357 -2.273
H -1.598 -1.225 -0.726
H -0.880 -2.728 1.076
H 0.788 -2.165 0.914
H 0.049 -3.115 -0.377

Harmonic vibrations (cm^-1): 82, 120, 142, 202, 250, 279, 288, 313, 346, 399, 429, 497, 504, 544, 618, 636, 664, 758, 787, 828, 855, 887, 936, 970, 990, 1015, 1034, 1060, 1088, 1125, 1136, 1169, 1202, 1233, 1236, 1294, 1304, 1318, 1351, 1359, 1375, 1384, 1398, 1401, 1406, 1415, 1480, 1494, 1496, 1498, 1504, 1505, 1513, 2170, 2941, 2972, 3022, 3022, 3028, 3030, 3036, 3069, 3073, 3076, 3082, 3108, 3126, 3462, 3556
Zero-point energy: 591 kJ/mol
Entropy at 298.15 K (vibrations below 60 cm^-1 counted as 60): 403.6 J/(mol K)
Rotational constants (GHz): 2.036, 1.076, 0.804